Conformers of CC#C[C@H](O)[C@@H](O)CC(C)(C)C, computed (isolated molecules, atoms numbered as in the SMILES, hydrogens last, from a machine-learned potential, ±0.1 kcal/mol):

conformer,shape,energy above the lowest (kcal/mol)
1,C3-C4-O5-H17 -33°; C3-C4-C6-O7 172°; C4-C6-O7-H19 -43°; C4-C6-C8-C9 165°; C6-C8-C9-C10 -179°; hydrogen bond O7-H···O5 2.13 Å,0.00
2,C3-C4-O5-H17 -72°; C3-C4-C6-O7 62°; C4-C6-O7-H19 -61°; C4-C6-C8-C9 165°; C6-C8-C9-C10 -177°,0.61
3,C3-C4-O5-H17 -166°; C3-C4-C6-O7 173°; C4-C6-O7-H19 -171°; C4-C6-C8-C9 154°; C6-C8-C9-C10 51°; hydrogen bond O5-H···O7 2.11 Å,1.36
4,C3-C4-O5-H17 -162°; C3-C4-C6-O7 169°; C4-C6-O7-H19 89°; C4-C6-C8-C9 166°; C6-C8-C9-C10 -59°; hydrogen bond O5-H···O7 2.10 Å,1.65
5,C3-C4-O5-H17 47°; C3-C4-C6-O7 -66°; C4-C6-O7-H19 67°; C4-C6-C8-C9 162°; C6-C8-C9-C10 -179°,1.95